Calculated isomers (gas phase, 298.15 K):

**C10H14O2 (±0.02 eV)**

isomer,ΔH relative to the lowest isomer listed (eV)
COC[C@@H](O)Cc1ccccc1,0.114
CC(=O)c1cocc1C(C)(C)C,0.000

**C15H18O2 (±0.012 eV)**

isomer,ΔH relative to the lowest isomer listed (eV)
C=CO[C@@H](/C=C/Oc1ccccc1)C1CCC1,0.064
C=CO[C@@H](/C=C\Oc1ccccc1)C1CCC1,0.000

**C6H11F (±0.014 eV)**

isomer,ΔH relative to the lowest isomer listed (eV)
C=CCCCCF,0.081
C[C@@H](F)C1CCC1,0.034
CC/C=C/CCF,0.000

**C12H14OS (±0.01 eV)**

isomer,ΔH relative to the lowest isomer listed (eV)
C=C[C@@H](O/C=C/c1cccs1)C1CC1,0.056
C=C[C@@H](O/C=C\c1cccs1)C1CC1,0.000

**C11H12F2N2O2S (±0.012 eV)**

isomer,ΔH relative to the lowest isomer listed (eV)
N#C[C@@H](C[C@H]1CCS[C@H](C#N)[C@H]1C(=O)O)C(F)F,0.159
N#C[C@@H](C[C@@H]1CCS[C@H](C#N)[C@@H]1C(=O)O)C(F)F,0.077
N#C[C@@H]1SCC[C@H](C[C@H](C#N)C(F)F)[C@@H]1C(=O)O,0.065
N#C[C@@H]1SCC[C@@H](C[C@H](C#N)C(F)F)[C@H]1C(=O)O,0.000

**C10H18 (±0.009 eV)**

isomer,ΔH relative to the lowest isomer listed (eV)
C1CC[C@@H]2CCC[C@H]2CC1,0.036
C1CC[C@@H]2CCC[C@@H]2CC1,0.000

**C7H15N3O (±0.009 eV)**

isomer,ΔH relative to the lowest isomer listed (eV)
NN[C@@]12CCOC[C@H]1CCN2,0.211
NN[C@@]12CCOC[C@@H]1CCN2,0.000

**C6H13NOSi (±0.018 eV)**

isomer,ΔH relative to the lowest isomer listed (eV)
O/N=C(\C[SiH3])C1CCC1,3.096
C[Si](C)(C)CC(N)=C=O,0.812
C[Si](C)(C)C(=N)CC=O,0.442
C[Si](C)(C)C(=C=O)CN,0.242
C[Si](C)(C)C[C@@H](O)C#N,0.038
C[C@@](O)(C#N)[Si](C)(C)C,0.000